Conformers of CO[C@H]1N[C@H]2CS[C@H](Cl)CCC[C@@H]2[C@H]1[C@@H](O)c1ncn[nH]1 (calculated, isolated molecules, atoms numbered as in the SMILES, hydrogens last, ±0.4 kJ/mol):

| conformer | shape | ΔE (kJ/mol) |
| --- | --- | --- |
| 1 | C1-O2-C3-N4 74°; C13-C14-C15-O16 52°; C14-C15-O16-H40 45°; C14-C15-C17-N18 38°; hydrogen bond O16-H···O2 1.86 Å | 0.00 |
| 2 | C1-O2-C3-N4 75°; C13-C14-C15-O16 52°; C14-C15-O16-H40 44°; C14-C15-C17-N18 38°; hydrogen bond O16-H···O2 1.87 Å | 2.19 |
| 3 | C1-O2-C3-N4 70°; C13-C14-C15-O16 -177°; C14-C15-O16-H40 -51°; C14-C15-C17-N18 74°; hydrogen bond O16-H···O2 1.85 Å | 19.28 |
| 4 | C1-O2-C3-N4 69°; C13-C14-C15-O16 -174°; C14-C15-O16-H40 -58°; C14-C15-C17-N18 79°; hydrogen bond O16-H···O2 1.93 Å | 21.74 |